Enthalpies of homolysis, calculated (gas phase, 298.15 K, some bonds left out, machine-learned potential, ±0.5 kcal/mol)

**O=C(O)C(=O)CC1CCC1**

{"bond": "C-O", "radicals_formed": "O=[C]C(=O)CC1CCC1 + hydroxyl radical, [OH]", "enthalpy_of_homolysis_kcal_per_mol": 107.9}
{"bond": "C-C", "radicals_formed": "O=[C]O + O=[C]CC1CCC1", "enthalpy_of_homolysis_kcal_per_mol": 81.2}
{"bond": "C-C", "radicals_formed": "O=[C]C(=O)O + [CH2]C1CCC1", "enthalpy_of_homolysis_kcal_per_mol": 87.6}
{"bond": "C-C", "radicals_formed": "[CH2]C(=O)C(=O)O + [CH]1CCC1", "enthalpy_of_homolysis_kcal_per_mol": 83.7}
{"bond": "C-H", "radicals_formed": "O=C(O)C(=O)[CH]C1CCC1 + hydrogen atom, [H]", "enthalpy_of_homolysis_kcal_per_mol": 88.5}
{"bond": "C-H", "radicals_formed": "O=C(O)C(=O)C[C]1CCC1 + hydrogen atom, [H]", "enthalpy_of_homolysis_kcal_per_mol": 97.4}
{"bond": "C-H", "radicals_formed": "O=C(O)C(=O)CC1[CH]CC1 + hydrogen atom, [H]", "enthalpy_of_homolysis_kcal_per_mol": 100.5}
{"bond": "C-H", "radicals_formed": "O=C(O)C(=O)CC1C[CH]C1 + hydrogen atom, [H]", "enthalpy_of_homolysis_kcal_per_mol": 100.2}

**O=C(O)C(=O)CCc1ccccc1**

{"bond": "C-O", "radicals_formed": "O=[C]C(=O)CCc1ccccc1 + hydroxyl radical, [OH]", "enthalpy_of_homolysis_kcal_per_mol": 107.8}
{"bond": "C-C", "radicals_formed": "O=[C]O + O=[C]CCc1ccccc1", "enthalpy_of_homolysis_kcal_per_mol": 80.9}
{"bond": "C-C", "radicals_formed": "O=[C]C(=O)O + [CH2]Cc1ccccc1", "enthalpy_of_homolysis_kcal_per_mol": 88.7}
{"bond": "C-C", "radicals_formed": "[CH2]C(=O)C(=O)O + benzyl radical, [CH2]c1ccccc1", "enthalpy_of_homolysis_kcal_per_mol": 70.5}
{"bond": "C-C", "radicals_formed": "[CH2]CC(=O)C(=O)O + phenyl radical, [c]1ccccc1", "enthalpy_of_homolysis_kcal_per_mol": 102.6}
{"bond": "C-H", "radicals_formed": "O=C(O)C(=O)[CH]Cc1ccccc1 + hydrogen atom, [H]", "enthalpy_of_homolysis_kcal_per_mol": 89.3}
{"bond": "C-H", "radicals_formed": "O=C(O)C(=O)C[CH]c1ccccc1 + hydrogen atom, [H]", "enthalpy_of_homolysis_kcal_per_mol": 87.8}
{"bond": "C-H", "radicals_formed": "O=C(O)C(=O)CCc1[c]cccc1 + hydrogen atom, [H]", "enthalpy_of_homolysis_kcal_per_mol": 112.8}
{"bond": "C-H", "radicals_formed": "O=C(O)C(=O)CCc1c[c]ccc1 + hydrogen atom, [H]", "enthalpy_of_homolysis_kcal_per_mol": 112.7}
{"bond": "C-H", "radicals_formed": "O=C(O)C(=O)CCc1cc[c]cc1 + hydrogen atom, [H]", "enthalpy_of_homolysis_kcal_per_mol": 113.0}

**O=C(O)C(=O)COC(F)(F)F**

{"bond": "C-O", "radicals_formed": "O=[C]C(=O)COC(F)(F)F + hydroxyl radical, [OH]", "enthalpy_of_homolysis_kcal_per_mol": 106.5}
{"bond": "C-C", "radicals_formed": "O=[C]O + O=[C]COC(F)(F)F", "enthalpy_of_homolysis_kcal_per_mol": 80.1}
{"bond": "C-C", "radicals_formed": "O=[C]C(=O)O + [CH2]OC(F)(F)F", "enthalpy_of_homolysis_kcal_per_mol": 82.9}
{"bond": "C-O", "radicals_formed": "[CH2]C(=O)C(=O)O + [O]C(F)(F)F", "enthalpy_of_homolysis_kcal_per_mol": 85.4}
{"bond": "C-O", "radicals_formed": "[O]CC(=O)C(=O)O + F[C](F)F", "enthalpy_of_homolysis_kcal_per_mol": 103.9}
{"bond": "C-F", "radicals_formed": "O=C(O)C(=O)CO[C](F)F + fluorine atom, [F]", "enthalpy_of_homolysis_kcal_per_mol": 127.7}
{"bond": "C-H", "radicals_formed": "O=C(O)C(=O)[CH]OC(F)(F)F + hydrogen atom, [H]", "enthalpy_of_homolysis_kcal_per_mol": 87.0}

**O=C(O)C(=O)C[N+](=O)[O-]**

{"bond": "C-O", "radicals_formed": "O=[C]C(=O)C[N+](=O)[O-] + hydroxyl radical, [OH]", "enthalpy_of_homolysis_kcal_per_mol": 105.5}
{"bond": "C-C", "radicals_formed": "O=[C]O + O=[C]C[N+](=O)[O-]", "enthalpy_of_homolysis_kcal_per_mol": 79.9}
{"bond": "C-C", "radicals_formed": "O=[C]C(=O)O + [CH2][N+](=O)[O-]", "enthalpy_of_homolysis_kcal_per_mol": 81.2}
{"bond": "C-H", "radicals_formed": "O=C(O)C(=O)[CH][N+](=O)[O-] + hydrogen atom, [H]", "enthalpy_of_homolysis_kcal_per_mol": 96.6}
{"bond": "C-N", "radicals_formed": "[CH2]C(=O)C(=O)O + O=[N+][O-]", "enthalpy_of_homolysis_kcal_per_mol": 46.8}